## Calculated enthalpies of homolysis (isolated molecules, 298.15 K, some bonds left out, from a machine-learned potential, ±2 kJ/mol)

### CC1CC(S(C)(=O)=O)S1

bond: radicals formed, enthalpy of homolysis (kJ/mol)
C-S: CC1C[CH]S1 + C[S](=O)=O, 281
C-S: CC1CC([S](=O)=O)S1 + [CH3] (methyl radical), 302
C-C: [CH3] (methyl radical) + CS(=O)(=O)C1C[CH]S1, 368
C-H: CC1C[C](S(C)(=O)=O)S1 + [H] (hydrogen atom), 389
C-H: C[C]1CC(S(C)(=O)=O)S1 + [H] (hydrogen atom), 395
C-H: [CH2]C1CC(S(C)(=O)=O)S1 + [H] (hydrogen atom), 417
C-H: CC1[CH]C(S(C)(=O)=O)S1 + [H] (hydrogen atom), 420
C-H: [CH2]S(=O)(=O)C1CC(C)S1 + [H] (hydrogen atom), 438

### CCc1ccnc(Cc2ccccc2)n1

C-C: [CH3] (methyl radical) + [CH2]c1ccnc(Cc2ccccc2)n1, 336
C-H: CCc1ccnc([CH]c2ccccc2)n1 + [H] (hydrogen atom), 346
C-H: C[CH]c1ccnc(Cc2ccccc2)n1 + [H] (hydrogen atom), 369
C-C: CCc1ccn[c]n1 + [CH2]c1ccccc1 (benzyl radical), 375
C-C: [CH2]c1nccc(CC)n1 + [c]1ccccc1 (phenyl radical), 392
C-C: [CH2]C (ethyl radical) + [c]1ccnc(Cc2ccccc2)n1, 415
C-H: [CH2]Cc1ccnc(Cc2ccccc2)n1 + [H] (hydrogen atom), 427
C-H: CCc1c[c]nc(Cc2ccccc2)n1 + [H] (hydrogen atom), 445
C-H: CCc1ccnc(Cc2c[c]ccc2)n1 + [H] (hydrogen atom), 470
C-H: CCc1ccnc(Cc2cc[c]cc2)n1 + [H] (hydrogen atom), 472
C-H: CCc1ccnc(Cc2[c]cccc2)n1 + [H] (hydrogen atom), 473
C-H: CCc1[c]cnc(Cc2ccccc2)n1 + [H] (hydrogen atom), 478

### O=C(O)N(Br)C(F)(F)F

Br-N: O=C(O)[N]C(F)(F)F + [Br] (bromine atom), 213
C-N: O=[C]O + FC(F)(F)[N]Br, 337
C-N: O=C(O)[N]Br + F[C](F)F, 357
O-H: [O]C(=O)N(Br)C(F)(F)F + [H] (hydrogen atom), 458

### COC(=O)CNS(=O)(=O)c1cccc(O)c1

N-S: COC(=O)C[NH] + O=[S](=O)c1cccc(O)c1, 314
C-S: COC(=O)CN[S](=O)=O + Oc1c[c]ccc1, 361
C-H: COC(=O)[CH]NS(=O)(=O)c1cccc(O)c1 + [H] (hydrogen atom), 362
C-N: [CH2]C(=O)OC + [NH]S(=O)(=O)c1cccc(O)c1, 371
O-H: COC(=O)CNS(=O)(=O)c1cccc([O])c1 + [H] (hydrogen atom), 374
C-C: CO[C]=O + [CH2]NS(=O)(=O)c1cccc(O)c1, 375
C-O: [CH3] (methyl radical) + [O]C(=O)CNS(=O)(=O)c1cccc(O)c1, 379
C-H: [CH2]OC(=O)CNS(=O)(=O)c1cccc(O)c1 + [H] (hydrogen atom), 420
C-O: C[O] (methoxy radical) + O=[C]CNS(=O)(=O)c1cccc(O)c1, 429
N-H: COC(=O)C[N]S(=O)(=O)c1cccc(O)c1 + [H] (hydrogen atom), 441
C-O: COC(=O)CNS(=O)(=O)c1c[c]ccc1 + [OH] (hydroxyl radical), 470
C-H: COC(=O)CNS(=O)(=O)c1c[c]cc(O)c1 + [H] (hydrogen atom), 475
C-H: COC(=O)CNS(=O)(=O)c1[c]c(O)ccc1 + [H] (hydrogen atom), 481
C-H: COC(=O)CNS(=O)(=O)c1cc[c]c(O)c1 + [H] (hydrogen atom), 482
C-H: COC(=O)CNS(=O)(=O)c1[c]ccc(O)c1 + [H] (hydrogen atom), 485

### CSc1ncc(C=O)cn1

C-S: [CH3] (methyl radical) + O=Cc1cnc([S])nc1, 325
C-S: C[S] + O=Cc1cn[c]nc1, 369
C-H: CSc1ncc([C]=O)cn1 + [H] (hydrogen atom), 380
C-H: [CH2]Sc1ncc(C=O)cn1 + [H] (hydrogen atom), 398
C-C: CSc1nc[c]cn1 + [CH]=O (formyl radical), 419
C-H: CSc1n[c]c(C=O)cn1 + [H] (hydrogen atom), 445

### CC1C2C=CC=CC12

C-H: [CH2]C1C2C=CC=CC12 + [H] (hydrogen atom), 409
C-C: [CH3] (methyl radical) + [CH]1C2C=CC=CC12, 414
C-H: CC1[C]2C=CC=CC21 + [H] (hydrogen atom), 430
C-H: C[C]1C2C=CC=CC12 + [H] (hydrogen atom), 438
C-H: CC1C2[C]=CC=CC12 + [H] (hydrogen atom), 459
C-H: CC1C2C=[C]C=CC12 + [H] (hydrogen atom), 468